**Calculated tautomers (gas phase, 298.15 K, ±0.02 eV)**

{"tautomer_a": "CC(C)c1ncccc1S", "tautomer_b": "C=C(C)C1NC=CCC1=S", "delta_h_a_to_b_ev": 1.580, "delta_g_a_to_b_ev": 1.582, "b_at_equilibrium": "<1"}
{"tautomer_a": "CC(C)c1ncccc1S", "tautomer_b": "C=C(C)C1=C(S)CC=CN1", "delta_h_a_to_b_ev": 1.299, "delta_g_a_to_b_ev": 1.266, "b_at_equilibrium": "<1"}
{"tautomer_a": "CC(C)c1ncccc1S", "tautomer_b": "C=C(C)C1NC=CC=C1S", "delta_h_a_to_b_ev": 1.352, "delta_g_a_to_b_ev": 1.328, "b_at_equilibrium": "<1"}
{"tautomer_a": "CC(C)c1ncccc1S", "tautomer_b": "CC(C)=C1NC=CCC1=S", "delta_h_a_to_b_ev": 1.338, "delta_g_a_to_b_ev": 1.319, "b_at_equilibrium": "<1"}